Bond dissociation enthalpies (computed, gas phase, 298.15 K, from a machine-learned potential, ±0.02 eV)

Cc1coc(Br)n1:

bond: radicals formed | bond dissociation enthalpy (eV)
C-Br: Cc1co[c]n1 + bromine atom, [Br] | 3.642
C-H: [CH2]c1coc(Br)n1 + hydrogen atom, [H] | 3.960
C-C: methyl radical, [CH3] + Brc1n[c]co1 | 4.874
C-H: Cc1[c]oc(Br)n1 + hydrogen atom, [H] | 5.277

CC(=O)c1nncc(CCO)c1N=Cc1nnn(C#N)n1:

C-C: [CH2]c1cnnc(C(C)=O)c1N=Cc1nnn(C#N)n1 + [CH2]O | 3.317
C-C: methyl radical, [CH3] + N#Cn1nnc(C=Nc2c(CCO)cnnc2[C]=O)n1 | 3.833
C-H: CC(=O)c1nncc([CH]CO)c1N=Cc1nnn(C#N)n1 + hydrogen atom, [H] | 3.903
C-C: acetyl radical, C[C]=O + N#Cn1nnc(C=Nc2[c]nncc2CCO)n1 | 4.023
C-N: CC(=O)c1[c]c(CCO)cnn1 + [N]=Cc1nnn(C#N)n1 | 4.026
C-H: CC(=O)c1nncc(C[CH]O)c1N=Cc1nnn(C#N)n1 + hydrogen atom, [H] | 4.110
C-O: [CH2]Cc1cnnc(C(C)=O)c1N=Cc1nnn(C#N)n1 + hydroxyl radical, [OH] | 4.132
C-H: [CH2]C(=O)c1nncc(CCO)c1N=Cc1nnn(C#N)n1 + hydrogen atom, [H] | 4.145
C-H: CC(=O)c1nncc(CCO)c1N=[C]c1nnn(C#N)n1 + hydrogen atom, [H] | 4.398
C-N: CC(=O)c1nncc(CCO)c1N=CC1=N[N]N=N1 + [C]#N | 4.531
O-H: CC(=O)c1nncc(CC[O])c1N=Cc1nnn(C#N)n1 + hydrogen atom, [H] | 4.571
C-C: CC(=O)c1nnc[c]c1N=Cc1nnn(C#N)n1 + [CH2]CO | 4.627
C-H: CC(=O)c1nn[c]c(CCO)c1N=Cc1nnn(C#N)n1 + hydrogen atom, [H] | 4.676
C-C: [CH]=Nc1c(CCO)cnnc1C(C)=O + N#Cn1n[c]nn1 | 4.990

C=CNC(C=C)CO:

C-N: C=C[NH] + C=C[CH]CO | 2.625
C-C: C=C[CH]NC=C + [CH2]O | 2.879
C-H: C=CN[C](C=C)CO + hydrogen atom, [H] | 3.551
N-H: C=C[N]C(C=C)CO + hydrogen atom, [H] | 3.734
C-C: C=CN[CH]CO + vinyl radical, [CH]=C | 3.969
C-H: C=CNC([CH]O)C=C + hydrogen atom, [H] | 4.168
C-O: [CH2]C(C=C)NC=C + hydroxyl radical, [OH] | 4.203
C-N: vinyl radical, [CH]=C + C=CC([NH])CO | 4.342
O-H: C=CNC(C=C)C[O] + hydrogen atom, [H] | 4.607
C-H: C=[C]NC(C=C)CO + hydrogen atom, [H] | 4.635
C-H: C=[C]C(CO)NC=C + hydrogen atom, [H] | 4.675
C-H: [CH]=CC(CO)NC=C + hydrogen atom, [H] | 4.832
C-H: [CH]=CNC(C=C)CO + hydrogen atom, [H] | 4.908

c1nncn1CSC1CCNC2OCCCCC21:

C-S: [CH2]n1cnnc1 + [S]C1CCNC2OCCCCC12 | 3.025
C-S: [S]Cn1cnnc1 + [CH]1CCNC2OCCCCC12 | 3.316
C-N: C1=NN=C[N]1 + [CH2]SC1CCNC2OCCCCC21 | 3.544
C-H: c1nncn1CSC1CCN[C]2OCCCCC21 + hydrogen atom, [H] | 3.947
C-H: [CH](SC1CCNC2OCCCCC21)n1cnnc1 + hydrogen atom, [H] | 3.981
C-H: [CH]1CC(SCn2cnnc2)C2CCCCOC2N1 + hydrogen atom, [H] | 4.045
C-H: c1nncn1CS[C]1CCNC2OCCCCC12 + hydrogen atom, [H] | 4.078
C-H: [CH]1CCOC2NCCC(SCn3cnnc3)C2C1 + hydrogen atom, [H] | 4.167
C-H: [CH]1CCCC2C(NCCC2SCn2cnnc2)O1 + hydrogen atom, [H] | 4.176
C-H: [CH]1CCCOC2NCCC(SCn3cnnc3)C12 + hydrogen atom, [H] | 4.185
N-H: c1nncn1CSC1CC[N]C2OCCCCC21 + hydrogen atom, [H] | 4.221
C-H: c1nncn1CSC1CCNC2OCCCC[C]21 + hydrogen atom, [H] | 4.225
C-H: [CH]1CCC2C(NCCC2SCn2cnnc2)OC1 + hydrogen atom, [H] | 4.229
C-H: [CH]1CNC2OCCCCC2C1SCn1cnnc1 + hydrogen atom, [H] | 4.371
C-H: [c]1nncn1CSC1CCNC2OCCCCC21 + hydrogen atom, [H] | 5.167

N=CC(F)(F)F:

C-C: [CH]=N + F[C](F)F | 4.025
N-H: [N]=CC(F)(F)F + hydrogen atom, [H] | 4.034
C-H: N=[C]C(F)(F)F + hydrogen atom, [H] | 4.321
C-F: N=C[C](F)F + fluorine atom, [F] | 5.049

O=C(C=CCS)CS:

C-S: [CH2]C=CC(=O)CS + sulfanyl radical, [SH] | 2.482
C-S: [CH2]C(=O)C=CCS + sulfanyl radical, [SH] | 2.970
C-C: O=[C]C=CCS + [CH2]S | 3.319
C-H: O=C(C=C[CH]S)CS + hydrogen atom, [H] | 3.389
C-H: O=C([CH]S)C=CCS + hydrogen atom, [H] | 3.530
S-H: O=C(C=CCS)C[S] + hydrogen atom, [H] | 3.797
S-H: O=C(C=CC[S])CS + hydrogen atom, [H] | 3.806
C-C: [CH]=CC(=O)CS + [CH2]S | 4.134
C-C: O=[C]CS + [CH]=CCS | 4.199
C-H: O=C(C=[C]CS)CS + hydrogen atom, [H] | 4.689
C-H: O=C([C]=CCS)CS + hydrogen atom, [H] | 4.733

COC(=O)c1cccc(C(=O)CC(C)=O)c1:

C-C: [CH2]C(=O)c1cccc(C(=O)OC)c1 + acetyl radical, C[C]=O | 3.339
C-C: COC(=O)c1cccc([C]=O)c1 + [CH2]C(C)=O | 3.391
C-C: COC(=O)c1cccc(C(=O)C[C]=O)c1 + methyl radical, [CH3] | 3.720
C-O: methyl radical, [CH3] + CC(=O)CC(=O)c1cccc(C([O])=O)c1 | 3.831
C-H: COC(=O)c1cccc(C(=O)[CH]C(C)=O)c1 + hydrogen atom, [H] | 3.999
C-H: [CH2]C(=O)CC(=O)c1cccc(C(=O)OC)c1 + hydrogen atom, [H] | 4.161
C-C: COC(=O)c1c[c]ccc1 + CC(=O)C[C]=O | 4.292
C-H: [CH2]OC(=O)c1cccc(C(=O)CC(C)=O)c1 + hydrogen atom, [H] | 4.308
C-O: methoxy radical, C[O] + CC(=O)CC(=O)c1cccc([C]=O)c1 | 4.385
C-C: CO[C]=O + CC(=O)CC(=O)c1c[c]ccc1 | 4.662
C-H: COC(=O)c1cc[c]c(C(=O)CC(C)=O)c1 + hydrogen atom, [H] | 4.901
C-H: COC(=O)c1c[c]cc(C(=O)CC(C)=O)c1 + hydrogen atom, [H] | 4.906
C-H: COC(=O)c1[c]c(C(=O)CC(C)=O)ccc1 + hydrogen atom, [H] | 4.927
C-H: COC(=O)c1[c]ccc(C(=O)CC(C)=O)c1 + hydrogen atom, [H] | 4.956

C=CCCOC(=O)C=CNC(C)=O:

C-C: allyl radical, [CH2]C=C + [CH2]OC(=O)C=CNC(C)=O | 3.232
C-H: C=C[CH]COC(=O)C=CNC(C)=O + hydrogen atom, [H] | 3.723
C-N: C=CCCOC(=O)C=C[NH] + acetyl radical, C[C]=O | 3.846
C-C: C=CCCOC(=O)C=CN[C]=O + methyl radical, [CH3] | 3.931
C-O: [CH2]CC=C + CC(=O)NC=CC([O])=O | 3.984
C-H: C=CC[CH]OC(=O)C=CNC(C)=O + hydrogen atom, [H] | 4.248
C-H: [CH2]C(=O)NC=CC(=O)OCCC=C + hydrogen atom, [H] | 4.263
C-C: vinyl radical, [CH]=C + [CH2]COC(=O)C=CNC(C)=O | 4.392
C-O: C=CCC[O] + CC(=O)NC=C[C]=O | 4.428
N-H: C=CCCOC(=O)C=C[N]C(C)=O + hydrogen atom, [H] | 4.433
C-H: C=[C]CCOC(=O)C=CNC(C)=O + hydrogen atom, [H] | 4.691
C-H: [CH]=CCCOC(=O)C=CNC(C)=O + hydrogen atom, [H] | 4.830
C-C: C=CCCO[C]=O + [CH]=CNC(C)=O | 4.930
C-H: C=CCCOC(=O)C=[C]NC(C)=O + hydrogen atom, [H] | 4.970
C-H: C=CCCOC(=O)[C]=CNC(C)=O + hydrogen atom, [H] | 5.036
C-N: [CH]=CC(=O)OCCC=C + CC([NH])=O | 5.143